Electron affinities of radicals (computed, isolated molecules, 298.15 K, ±0.5 kcal/mol):

radical: anion; electron affinity (kcal/mol)
CCN1CC[C](C(=O)O)CC1: CCN1CC[C-](C(=O)O)CC1; 37.5
CCN1CCC(C([O])=O)CC1: CCN1CCC(C(=O)[O-])CC1; 79.9
N#Cc1ccc(C=CC=CB([O])O)cc1: N#Cc1ccc(C=CC=CB([O-])O)cc1; 85.0